# Bond dissociation enthalpy by substituent, computed (gas phase, 298.15 K, from a machine-learned potential, ±2 kJ/mol)

| substituent | molecule | product | bond dissociation enthalpy (kJ/mol) |
| --- | --- | --- | --- |
| benzyl | O=C(OCCc1ccccc1)c1cccc(Br)c1 | O=C(OCCc1ccccc1)c1cc[c]c(Br)c1 + [H] | 477 |
| phenyl | O=C(OCc1ccccc1)c1cccc(Br)c1 | O=C(OCc1ccccc1)c1cc[c]c(Br)c1 + [H] | 477 |
| dimethylamino | CN(C)COC(=O)c1cccc(Br)c1 | CN(C)COC(=O)c1cc[c]c(Br)c1 + [H] | 477 |
| isopropyl | CC(C)COC(=O)c1cccc(Br)c1 | CC(C)COC(=O)c1cc[c]c(Br)c1 + [H] | 477 |
| cyclopropyl | O=C(OCC1CC1)c1cccc(Br)c1 | O=C(OCC1CC1)c1cc[c]c(Br)c1 + [H] | 477 |
| tert-butyl | CC(C)(C)COC(=O)c1cccc(Br)c1 | CC(C)(C)COC(=O)c1cc[c]c(Br)c1 + [H] | 478 |
| vinyl | C=CCOC(=O)c1cccc(Br)c1 | C=CCOC(=O)c1cc[c]c(Br)c1 + [H] | 478 |
| acetyl | CC(=O)COC(=O)c1cccc(Br)c1 | CC(=O)COC(=O)c1cc[c]c(Br)c1 + [H] | 478 |
| methyl | CCOC(=O)c1cccc(Br)c1 | CCOC(=O)c1cc[c]c(Br)c1 + [H] | 478 |
| ethyl | CCCOC(=O)c1cccc(Br)c1 | CCCOC(=O)c1cc[c]c(Br)c1 + [H] | 478 |
| methoxycarbonyl | COC(=O)COC(=O)c1cccc(Br)c1 | COC(=O)COC(=O)c1cc[c]c(Br)c1 + [H] | 478 |
| formyl | O=CCOC(=O)c1cccc(Br)c1 | O=CCOC(=O)c1cc[c]c(Br)c1 + [H] | 478 |
| H | COC(=O)c1cccc(Br)c1 | COC(=O)c1cc[c]c(Br)c1 + [H] | 478 |
| acetoxy | CC(=O)OCOC(=O)c1cccc(Br)c1 | CC(=O)OCOC(=O)c1cc[c]c(Br)c1 + [H] | 478 |
| methylthio | CSCOC(=O)c1cccc(Br)c1 | CSCOC(=O)c1cc[c]c(Br)c1 + [H] | 478 |
| amino | NCOC(=O)c1cccc(Br)c1 | NCOC(=O)c1cc[c]c(Br)c1 + [H] | 478 |
| aminomethyl | NCCOC(=O)c1cccc(Br)c1 | NCCOC(=O)c1cc[c]c(Br)c1 + [H] | 478 |
| methoxy | COCOC(=O)c1cccc(Br)c1 | COCOC(=O)c1cc[c]c(Br)c1 + [H] | 478 |
| acetamido | CC(=O)NCOC(=O)c1cccc(Br)c1 | CC(=O)NCOC(=O)c1cc[c]c(Br)c1 + [H] | 478 |
| ethynyl | C#CCOC(=O)c1cccc(Br)c1 | C#CCOC(=O)c1cc[c]c(Br)c1 + [H] | 478 |
| carboxy | O=C(O)COC(=O)c1cccc(Br)c1 | O=C(O)COC(=O)c1cc[c]c(Br)c1 + [H] | 478 |
| mercapto | O=C(OCS)c1cccc(Br)c1 | O=C(OCS)c1cc[c]c(Br)c1 + [H] | 478 |
| hydroxy | O=C(OCO)c1cccc(Br)c1 | O=C(OCO)c1cc[c]c(Br)c1 + [H] | 478 |
| hydroxymethyl | O=C(OCCO)c1cccc(Br)c1 | O=C(OCCO)c1cc[c]c(Br)c1 + [H] | 478 |
| fluoro | O=C(OCF)c1cccc(Br)c1 | O=C(OCF)c1cc[c]c(Br)c1 + [H] | 478 |
| carbamoyl | NC(=O)COC(=O)c1cccc(Br)c1 | NC(=O)COC(=O)c1cc[c]c(Br)c1 + [H] | 478 |
| bromo | O=C(OCBr)c1cccc(Br)c1 | O=C(OCBr)c1cc[c]c(Br)c1 + [H] | 478 |
| trifluoromethyl | O=C(OCC(F)(F)F)c1cccc(Br)c1 | O=C(OCC(F)(F)F)c1cc[c]c(Br)c1 + [H] | 478 |
| methylsulfonyl | CS(=O)(=O)COC(=O)c1cccc(Br)c1 | CS(=O)(=O)COC(=O)c1cc[c]c(Br)c1 + [H] | 478 |
| nitro | O=C(OC[N+](=O)[O-])c1cccc(Br)c1 | O=C(OC[N+](=O)[O-])c1cc[c]c(Br)c1 + [H] | 478 |
| cyano | N#CCOC(=O)c1cccc(Br)c1 | N#CCOC(=O)c1cc[c]c(Br)c1 + [H] | 478 |
| chloro | O=C(OCCl)c1cccc(Br)c1 | O=C(OCCl)c1cc[c]c(Br)c1 + [H] | 484 |